**Computed conformers of CN(C)c1cccc(S(=O)(=O)c2nnon2)c1OCCB(O)O (gas phase, atoms numbered as in the SMILES, hydrogens last, ±0.4 kJ/mol)**

{"conformer": "1", "shape": "C1-N2-C4-C5 -119°; C7-C8-S9-O10 5°; C8-S9-C12-N13 177°; C8-C17-O18-C19 -109°; C17-O18-C19-C20 -167°; hydrogen bond O22-H···O11 1.96 Å", "relative_energy_kj_per_mol": 0.0}
{"conformer": "2", "shape": "C1-N2-C4-C5 -118°; C7-C8-S9-O10 14°; C8-S9-C12-N13 -31°; C8-C17-O18-C19 -109°; C17-O18-C19-C20 -166°", "relative_energy_kj_per_mol": 3.3}
{"conformer": "3", "shape": "C1-N2-C4-C5 10°; C7-C8-S9-O10 -120°; C8-S9-C12-N13 -49°; C8-C17-O18-C19 -108°; C17-O18-C19-C20 174°", "relative_energy_kj_per_mol": 12.0}
{"conformer": "4", "shape": "C1-N2-C4-C5 146°; C7-C8-S9-O10 5°; C8-S9-C12-N13 -29°; C8-C17-O18-C19 -93°; C17-O18-C19-C20 -170°; hydrogen bond O23-H···O11 1.91 Å", "relative_energy_kj_per_mol": 15.3}
{"conformer": "5", "shape": "C1-N2-C4-C5 -118°; C7-C8-S9-O10 17°; C8-S9-C12-N13 126°; C8-C17-O18-C19 -131°; C17-O18-C19-C20 119°", "relative_energy_kj_per_mol": 15.8}